# Computed conformers (isolated molecules, atoms numbered as in the SMILES, hydrogens last, ±0.1 kcal/mol)

## C=CCSCC(C)(C)C

| conformer | shape | relative energy (kcal/mol) |
| --- | --- | --- |
| 1 | C1-C2-C3-S4 116°; C2-C3-S4-C5 -64°; C3-S4-C5-C6 -96°; S4-C5-C6-C7 179° | 0.00 |
| 2 | C1-C2-C3-S4 114°; C2-C3-S4-C5 -68°; C3-S4-C5-C6 -179°; S4-C5-C6-C7 -180° | 0.56 |
| 3 | C1-C2-C3-S4 7°; C2-C3-S4-C5 72°; C3-S4-C5-C6 100°; S4-C5-C6-C7 -179° | 1.64 |
| 4 | C1-C2-C3-S4 115°; C2-C3-S4-C5 163°; C3-S4-C5-C6 94°; S4-C5-C6-C7 -178° | 1.73 |
| 5 | C1-C2-C3-S4 112°; C2-C3-S4-C5 168°; C3-S4-C5-C6 -98°; S4-C5-C6-C7 59° | 1.91 |

## C=CCSCC1CC1

| conformer | shape | relative energy (kcal/mol) |
| --- | --- | --- |
| 1 | C1-C2-C3-S4 -124°; C2-C3-S4-C5 68°; C3-S4-C5-C6 74°; S4-C5-C6-C7 -164° | 0.00 |
| 2 | C1-C2-C3-S4 114°; C2-C3-S4-C5 -63°; C3-S4-C5-C6 -68°; S4-C5-C6-C7 -151° | 0.26 |
| 3 | C1-C2-C3-S4 113°; C2-C3-S4-C5 -68°; C3-S4-C5-C6 -177°; S4-C5-C6-C7 -152° | 0.47 |
| 4 | C1-C2-C3-S4 117°; C2-C3-S4-C5 -64°; C3-S4-C5-C6 96°; S4-C5-C6-C7 82° | 1.24 |
| 5 | C1-C2-C3-S4 -114°; C2-C3-S4-C5 -167°; C3-S4-C5-C6 -66°; S4-C5-C6-C7 92° | 1.57 |

## C=CCSCC=C

| conformer | shape | relative energy (kcal/mol) |
| --- | --- | --- |
| 1 | C1-C2-C3-S4 -8°; C2-C3-S4-C5 -72°; C3-S4-C5-C6 -66°; S4-C5-C6-C7 112° | 0.00 |
| 2 | C1-C2-C3-S4 -114°; C2-C3-S4-C5 68°; C3-S4-C5-C6 -164°; S4-C5-C6-C7 -114° | 0.48 |
| 3 | C1-C2-C3-S4 -113°; C2-C3-S4-C5 65°; C3-S4-C5-C6 75°; S4-C5-C6-C7 118° | 0.51 |
| 4 | C1-C2-C3-S4 -113°; C2-C3-S4-C5 -171°; C3-S4-C5-C6 -66°; S4-C5-C6-C7 114° | 0.64 |
| 5 | C1-C2-C3-S4 118°; C2-C3-S4-C5 -62°; C3-S4-C5-C6 99°; S4-C5-C6-C7 117° | 1.10 |